Calculated bond strengths (gas phase, 298.15 K, some bonds left out, machine-learned potential, ±0.5 kcal/mol):

CN(Cc1ccccc1)C(=O)Cc1ccccc1:

bond: radicals formed | bond dissociation enthalpy (kcal/mol)
- C-C: CN([C]=O)Cc1ccccc1 + [CH2]c1ccccc1 | 74.0
- C-N: C[N]C(=O)Cc1ccccc1 + [CH2]c1ccccc1 | 78.5
- C-H: CN([CH]c1ccccc1)C(=O)Cc1ccccc1 + [H] | 85.6
- C-H: CN(Cc1ccccc1)C(=O)[CH]c1ccccc1 + [H] | 88.1
- C-N: [CH3] + O=C(Cc1ccccc1)[N]Cc1ccccc1 | 88.4
- C-N: C[N]Cc1ccccc1 + O=[C]Cc1ccccc1 | 93.0
- C-H: [CH2]N(Cc1ccccc1)C(=O)Cc1ccccc1 + [H] | 93.3
- C-C: [CH2]N(C)C(=O)Cc1ccccc1 + [c]1ccccc1 | 96.1
- C-C: [CH2]C(=O)N(C)Cc1ccccc1 + [c]1ccccc1 | 100.4
- C-H: CN(Cc1[c]cccc1)C(=O)Cc1ccccc1 + [H] | 112.3
- C-H: CN(Cc1ccccc1)C(=O)Cc1c[c]ccc1 + [H] | 112.5
- C-H: CN(Cc1ccccc1)C(=O)Cc1[c]cccc1 + [H] | 112.6
- C-H: CN(Cc1c[c]ccc1)C(=O)Cc1ccccc1 + [H] | 112.6
- C-H: CN(Cc1ccccc1)C(=O)Cc1cc[c]cc1 + [H] | 112.9
- C-H: CN(Cc1cc[c]cc1)C(=O)Cc1ccccc1 + [H] | 113.0

C=Cc1cc(C(F)(F)F)ccn1:

- C-H: C=[C]c1cc(C(F)(F)F)ccn1 + [H] | 106.2
- C-H: C=Cc1cc(C(F)(F)F)c[c]n1 + [H] | 107.5
- C-C: C=Cc1c[c]ccn1 + F[C](F)F | 108.5
- C-H: [CH]=Cc1cc(C(F)(F)F)ccn1 + [H] | 111.5
- C-C: [CH]=C + FC(F)(F)c1c[c]ncc1 | 113.3
- C-H: C=Cc1[c]c(C(F)(F)F)ccn1 + [H] | 114.2
- C-H: C=Cc1cc(C(F)(F)F)[c]cn1 + [H] | 115.3
- C-F: C=Cc1cc([C](F)F)ccn1 + [F] | 118.2

OCC1CCCCNC1:

- C-C: [CH2]O + [CH]1CCCCNC1 | 86.1
- C-H: OCC1[CH]NCCCC1 + [H] | 92.0
- C-H: OCC1CCC[CH]NC1 + [H] | 92.2
- C-H: O[CH]C1CCCCNC1 + [H] | 94.2
- N-H: OCC1CCCC[N]C1 + [H] | 94.3
- C-H: OC[C]1CCCCNC1 + [H] | 96.0
- C-H: OCC1[CH]CCCNC1 + [H] | 96.2
- C-O: [OH] + [CH2]C1CCCCNC1 | 97.2
- C-H: OCC1CC[CH]CNC1 + [H] | 97.6
- C-H: OCC1C[CH]CCNC1 + [H] | 97.6
- O-H: [O]CC1CCCCNC1 + [H] | 105.8

CC(=O)OOC(=O)CC1CCC1:

- O-O: CC([O])=O + [O]C(=O)CC1CCC1 | 35.3
- C-O: C[C]=O + [O]OC(=O)CC1CCC1 | 85.8
- C-O: CC(=O)O[O] + O=[C]CC1CCC1 | 85.9
- C-C: [CH2]C(=O)OOC(C)=O + [CH]1CCC1 | 88.2
- C-H: CC(=O)OOC(=O)[CH]C1CCC1 + [H] | 93.9
- C-H: CC(=O)OOC(=O)C[C]1CCC1 + [H] | 97.6
- C-H: [CH2]C(=O)OOC(=O)CC1CCC1 + [H] | 99.3
- C-H: CC(=O)OOC(=O)CC1C[CH]C1 + [H] | 100.3
- C-H: CC(=O)OOC(=O)CC1[CH]CC1 + [H] | 100.5

O=C(C[SiH3])C(O)Cc1ccccc1:

- C-C: O=C([CH]O)C[SiH3] + [CH2]c1ccccc1 | 60.5
- C-H: O=C(C[SiH3])[C](O)Cc1ccccc1 + [H] | 78.6
- C-C: O=[C]C[SiH3] + O[CH]Cc1ccccc1 | 81.5
- C-Si: [CH2]C(=O)C(O)Cc1ccccc1 + [SiH3] | 81.8
- C-C: O=[C]C(O)Cc1ccccc1 + [CH2][SiH3] | 85.7
- C-H: O=C(C[SiH3])C(O)[CH]c1ccccc1 + [H] | 88.3
- C-O: O=C([CH]Cc1ccccc1)C[SiH3] + [OH] | 88.8
- Si-H: O=C(C[SiH2])C(O)Cc1ccccc1 + [H] | 92.2
- C-H: O=C([CH][SiH3])C(O)Cc1ccccc1 + [H] | 94.1
- C-C: [CH2]C(O)C(=O)C[SiH3] + [c]1ccccc1 | 103.7
- O-H: [O]C(Cc1ccccc1)C(=O)C[SiH3] + [H] | 105.2
- C-H: O=C(C[SiH3])C(O)Cc1[c]cccc1 + [H] | 112.0
- C-H: O=C(C[SiH3])C(O)Cc1c[c]ccc1 + [H] | 112.6
- C-H: O=C(C[SiH3])C(O)Cc1cc[c]cc1 + [H] | 112.9

CSc1ccc([N+](=O)[O-])nn1:

- C-N: CSc1cc[c]nn1 + O=[N+][O-] | 65.5
- C-S: [CH3] + O=[N+]([O-])c1ccc([S])nn1 | 77.7
- C-S: C[S] + O=[N+]([O-])c1cc[c]nn1 | 88.2
- C-H: [CH2]Sc1ccc([N+](=O)[O-])nn1 + [H] | 95.9
- C-H: CSc1[c]cc([N+](=O)[O-])nn1 + [H] | 112.8
- C-H: CSc1c[c]c([N+](=O)[O-])nn1 + [H] | 114.2

C=CCC(=O)N=[N+]=[N-]:

- C-C: [CH2]C=C + [N-]=[N+]=N[C]=O | 74.8
- C-N: C=CC[C]=O + [N]=[N+]=[N-] | 78.1
- C-H: C=C[CH]C(=O)N=[N+]=[N-] + [H] | 80.5
- C-C: [CH]=C + [CH2]C(=O)N=[N+]=[N-] | 95.3
- C-H: C=[C]CC(=O)N=[N+]=[N-] + [H] | 109.4
- C-H: [CH]=CCC(=O)N=[N+]=[N-] + [H] | 111.3

OC1(Br)CCSCS1:

- C-Br: O[C]1CCSCS1 + [Br] | 64.9
- C-H: OC1(Br)CCS[CH]S1 + [H] | 89.8
- C-O: [OH] + Br[C]1CCSCS1 | 93.0
- C-H: OC1(Br)C[CH]SCS1 + [H] | 94.8
- C-H: OC1(Br)[CH]CSCS1 + [H] | 98.9
- O-H: [O]C1(Br)CCSCS1 + [H] | 99.8